Bonds broken and formed (calculated, gas phase, 298.15 K, bond dissociation enthalpies in kcal/mol, ±0.6 kcal/mol)

CS(=O)(=O)C1CCN(CO)C(=O)C1 + ClCl → Cl + CS(=O)(=O)C1CC(=O)N(CO)C(Cl)C1
Broken: H-C in CS(=O)(=O)C1CCN(CO)C(=O)C1 91.8, Cl-Cl in ClCl 57.8
Formed: H-Cl in Cl 103.0, C-Cl in CS(=O)(=O)C1CC(=O)N(CO)C(Cl)C1 75.7
ΔH = 149.6 - 178.7 = -29.1 kcal/mol